Computed conformers of C=CO[C@@H](/C=C/c1ccco1)NC(C)=O (isolated molecules, atoms numbered as in the SMILES, hydrogens last, machine-learned potential, ±0.004 eV)

| conformer | shape | energy above the lowest (eV) |
| --- | --- | --- |
| 1 | C1-C2-O3-C4 -1°; C2-O3-C4-C5 163°; O3-C4-C5-C6 1°; C5-C6-C7-C8 -179°; O3-C4-N12-C13 122° | 0.000 |
| 2 | C1-C2-O3-C4 -1°; C2-O3-C4-C5 164°; O3-C4-C5-C6 -132°; C5-C6-C7-C8 179°; O3-C4-N12-C13 125° | 0.023 |
| 3 | C1-C2-O3-C4 -1°; C2-O3-C4-C5 162°; O3-C4-C5-C6 139°; C5-C6-C7-C8 -4°; O3-C4-N12-C13 121° | 0.065 |
| 4 | C1-C2-O3-C4 168°; C2-O3-C4-C5 171°; O3-C4-C5-C6 -128°; C5-C6-C7-C8 -180°; O3-C4-N12-C13 101° | 0.066 |
| 5 | C1-C2-O3-C4 -10°; C2-O3-C4-C5 84°; O3-C4-C5-C6 7°; C5-C6-C7-C8 180°; O3-C4-N12-C13 72° | 0.091 |